Conformers (calculated, gas phase, atoms numbered as in the SMILES, hydrogens last, ±0.4 kJ/mol)

C=Cc1cccc(NCC=O)c1:

| conformer | shape | relative energy (kJ/mol) |
| --- | --- | --- |
| 1 | C1-C2-C3-C4 178°; C6-C7-N8-C9 -163°; C7-N8-C9-C10 160°; N8-C9-C10-O11 -7° | 0.00 |
| 2 | C1-C2-C3-C4 3°; C6-C7-N8-C9 18°; C7-N8-C9-C10 162°; N8-C9-C10-O11 -7° | 0.59 |
| 3 | C1-C2-C3-C4 0°; C6-C7-N8-C9 162°; C7-N8-C9-C10 -160°; N8-C9-C10-O11 6° | 0.93 |
| 4 | C1-C2-C3-C4 168°; C6-C7-N8-C9 21°; C7-N8-C9-C10 159°; N8-C9-C10-O11 -6° | 1.06 |

CO[C@@]1(Cl)CC[C@H]1C#Cc1nnc(S(=O)(=O)c2nnc[nH]2)o1:

| conformer | shape | relative energy (kJ/mol) |
| --- | --- | --- |
| 1 | C1-O2-C3-Cl4 63°; N12-C13-S14-O15 -164°; C13-S14-C17-N18 73° | 0.00 |
| 2 | C1-O2-C3-Cl4 63°; N12-C13-S14-O15 -179°; C13-S14-C17-N18 77° | 0.62 |
| 3 | C1-O2-C3-Cl4 63°; N12-C13-S14-O15 -168°; C13-S14-C17-N18 76° | 0.83 |
| 4 | C1-O2-C3-Cl4 63°; N12-C13-S14-O15 152°; C13-S14-C17-N18 79° | 1.44 |
| 5 | C1-O2-C3-Cl4 -70°; N12-C13-S14-O15 -28°; C13-S14-C17-N18 74° | 4.14 |

C=C[C@@H]1C[C@@H](OCB(O)O)[C@@](C)(Cl)C1:

| conformer | shape | relative energy (kJ/mol) |
| --- | --- | --- |
| 1 | C1-C2-C3-C4 -124°; C4-C5-O6-C7 -71°; C5-O6-C7-B8 175°; O6-C7-B8-O9 175°; C7-B8-O9-H24 179°; hydrogen bond O10-H···O6 2.14 Å | 0.00 |
| 2 | C1-C2-C3-C4 -122°; C4-C5-O6-C7 -70°; C5-O6-C7-B8 177°; O6-C7-B8-O9 -5°; C7-B8-O9-H24 0°; hydrogen bond O9-H···O6 2.13 Å | 11.48 |

C=C[C@@H]1C[C@@H](OCB(O)O)[C@](C)(Cl)C1:

| conformer | shape | relative energy (kJ/mol) |
| --- | --- | --- |
| 1 | C1-C2-C3-C4 -119°; C4-C5-O6-C7 -81°; C5-O6-C7-B8 177°; O6-C7-B8-O9 -2°; C7-B8-O9-H24 0°; hydrogen bond O9-H···O6 2.15 Å | 0.00 |
| 2 | C1-C2-C3-C4 -123°; C4-C5-O6-C7 -165°; C5-O6-C7-B8 169°; O6-C7-B8-O9 -3°; C7-B8-O9-H24 0°; hydrogen bond O9-H···O6 2.14 Å | 13.20 |
| 3 | C1-C2-C3-C4 -122°; C4-C5-O6-C7 -72°; C5-O6-C7-B8 -175°; O6-C7-B8-O9 4°; C7-B8-O9-H24 0°; hydrogen bond O9-H···O6 2.15 Å | 15.25 |
| 4 | C1-C2-C3-C4 -119°; C4-C5-O6-C7 -82°; C5-O6-C7-B8 179°; O6-C7-B8-O9 173°; C7-B8-O9-H24 -2° | 18.84 |

O=S(=O)(Nc1cccc2c1CC2)[C@@H]1CNC[C@@H]2OCC[C@@H]2C1:

| conformer | shape | relative energy (kJ/mol) |
| --- | --- | --- |
| 1 | O1-S2-N4-C5 -172°; S2-N4-C5-C6 49°; O1-S2-C13-C14 -41° | 0.00 |
| 2 | O1-S2-N4-C5 -167°; S2-N4-C5-C6 32°; O1-S2-C13-C14 -46° | 1.98 |
| 3 | O1-S2-N4-C5 63°; S2-N4-C5-C6 -49°; O1-S2-C13-C14 -172° | 7.61 |
| 4 | O1-S2-N4-C5 63°; S2-N4-C5-C6 -47°; O1-S2-C13-C14 -176° | 9.38 |

O=S(=O)(Nc1cccc2c1CC2)[C@@H]1CNC[C@H]2OCC[C@H]2C1:

| conformer | shape | relative energy (kJ/mol) |
| --- | --- | --- |
| 1 | O1-S2-N4-C5 173°; S2-N4-C5-C6 -127°; O1-S2-C13-C14 -56° | 0.00 |
| 2 | O1-S2-N4-C5 164°; S2-N4-C5-C6 43°; O1-S2-C13-C14 75° | 4.77 |
| 3 | O1-S2-N4-C5 -166°; S2-N4-C5-C6 -48°; O1-S2-C13-C14 52° | 5.94 |
| 4 | O1-S2-N4-C5 -171°; S2-N4-C5-C6 31°; O1-S2-C13-C14 -171° | 6.48 |
| 5 | O1-S2-N4-C5 50°; S2-N4-C5-C6 -54°; O1-S2-C13-C14 -39° | 13.23 |